Bonds broken and formed (computed, isolated molecules, 298.15 K, bond dissociation enthalpies in kJ/mol, machine-learned potential, ±2 kJ/mol):

N#CC(F)Cc1ccco1 + chloromethane (CCl) → 2-ethylfuran (CCc1ccco1) + N#CC(F)Cl; broken C-C in N#CC(F)Cc1ccco1 291, C-Cl in chloromethane (CCl) 350; formed C-C in 2-ethylfuran (CCc1ccco1) 312, C-Cl in N#CC(F)Cl 302; ΔH 641 - 614 = 27 kJ/mol